Conformers (calculated, isolated molecules, atoms numbered as in the SMILES, hydrogens last, ±0.4 kJ/mol)

**NC/N=C/C=C/c1ccc(F)cc1**

conformer: shape | ΔE (kJ/mol)
1: H14-N1-C2-N3 58°; N1-C2-N3-C4 124°; N3-C4-C5-C6 -180°; C5-C6-C7-C8 -178° | 0.00
2: H14-N1-C2-N3 55°; N1-C2-N3-C4 122°; N3-C4-C5-C6 180°; C5-C6-C7-C8 178° | 10.27
3: H14-N1-C2-N3 61°; N1-C2-N3-C4 -123°; N3-C4-C5-C6 4°; C5-C6-C7-C8 -179° | 10.69
4: H14-N1-C2-N3 -56°; N1-C2-N3-C4 -126°; N3-C4-C5-C6 -3°; C5-C6-C7-C8 -7° | 10.81

**NC/N=C/C=C\c1ccc(F)cc1**

1: H14-N1-C2-N3 60°; N1-C2-N3-C4 -127°; N3-C4-C5-C6 -176°; C5-C6-C7-C8 -141° | 0.00
2: H14-N1-C2-N3 -172°; N1-C2-N3-C4 -118°; N3-C4-C5-C6 -173°; C5-C6-C7-C8 41° | 9.19
3: H14-N1-C2-N3 58°; N1-C2-N3-C4 -179°; N3-C4-C5-C6 179°; C5-C6-C7-C8 90° | 12.10

**NC/N=C\C=C/c1ccc(F)cc1**

1: H14-N1-C2-N3 -58°; N1-C2-N3-C4 176°; N3-C4-C5-C6 -167°; C5-C6-C7-C8 38° | 0.00
2: H14-N1-C2-N3 58°; N1-C2-N3-C4 -179°; N3-C4-C5-C6 180°; C5-C6-C7-C8 -92° | 8.36
3: H14-N1-C2-N3 65°; N1-C2-N3-C4 -123°; N3-C4-C5-C6 63°; C5-C6-C7-C8 43° | 9.09

**NC/N=C\C=C\c1ccc(F)cc1**

1: H14-N1-C2-N3 58°; N1-C2-N3-C4 -178°; N3-C4-C5-C6 -179°; C5-C6-C7-C8 4° | 0.00
2: H14-N1-C2-N3 -167°; N1-C2-N3-C4 -73°; N3-C4-C5-C6 -176°; C5-C6-C7-C8 -172° | 8.94
3: H14-N1-C2-N3 49°; N1-C2-N3-C4 166°; N3-C4-C5-C6 179°; C5-C6-C7-C8 -3° | 10.28

**NC/N=C/C=C\c1ccco1**

1: H12-N1-C2-N3 -60°; N1-C2-N3-C4 124°; N3-C4-C5-C6 -180°; C5-C6-C7-C8 178° | 0.00
2: H12-N1-C2-N3 -55°; N1-C2-N3-C4 -121°; N3-C4-C5-C6 -180°; C5-C6-C7-C8 179° | 10.70

**NC/N=C\C=C/c1ccco1**

1: H12-N1-C2-N3 -59°; N1-C2-N3-C4 179°; N3-C4-C5-C6 178°; C5-C6-C7-C8 -180° | 0.00
2: H12-N1-C2-N3 -59°; N1-C2-N3-C4 173°; N3-C4-C5-C6 -164°; C5-C6-C7-C8 22° | 2.85
3: H12-N1-C2-N3 49°; N1-C2-N3-C4 167°; N3-C4-C5-C6 -179°; C5-C6-C7-C8 -179° | 10.23